# Proton affinities (calculated, gas phase, 298.15 K, from a machine-learned potential, ±0.6 kcal/mol)

## COS(=O)(=O)c1ccccc1

ion formed               atom  proton affinity (kcal/mol)
COS(=O)(=[OH+])c1ccccc1  O     194.1
C[OH+]S(=O)(=O)c1ccccc1  O     181.9

## CSN1CCC(Cc2ccccc2)CC1

ion formed                 atom  proton affinity (kcal/mol)
CS[NH+]1CCC(Cc2ccccc2)CC1  N     224.3
C[SH+]N1CCC(Cc2ccccc2)CC1  S     207.1

## COC(=O)CC(=O)SCS(C)(=O)=O

ion formed                     atom  proton affinity (kcal/mol)
COC(=[OH+])CC(=O)SCS(C)(=O)=O  O     209.2
COC(=O)CC(=O)SCS(C)(=O)=[OH+]  O     205.2
COC(=O)CC(=[OH+])SCS(C)(=O)=O  O     204.5
C[OH+]C(=O)CC(=O)SCS(C)(=O)=O  O     192.5
COC(=O)CC(=O)[SH+]CS(C)(=O)=O  S     190.3